## Reaction thermochemistry, calculated (isolated molecules, 298.15 K, machine-learned potential, ±3 kJ/mol)

reaction,ΔH (kJ/mol),ΔG (kJ/mol)
[SiH3]CSSCOc1ccccc1 + ClCl (chlorine) -> [SiH3]CSSCOc1cccc(Cl)c1 + Cl (hydrogen chloride),-119.8,-119.2
[SiH3]CSSCOc1ccccc1 + O[N+](=O)[O-] (nitric acid) -> O=[N+]([O-])c1ccc(OCSSC[SiH3])cc1 + O (water),-127.0,-122.6
[SiH3]CSSCOc1ccccc1 + ClCl (chlorine) -> [SiH3]C(Cl)SSCOc1ccccc1 + Cl (hydrogen chloride),-108.8,-106.7
[SiH3]CSSCOc1ccccc1 + [H][H] (hydrogen) -> SCOc1ccccc1 + [SiH3]CS,-11.5,-31.6
[SiH3]CSSCOc1ccccc1 + ClCl (chlorine) -> [SiH3]CSSCOc1ccc(Cl)cc1 + Cl (hydrogen chloride),-118.0,-117.7
[SiH3]CSSCOc1ccccc1 + O[N+](=O)[O-] (nitric acid) -> O=[N+]([O-])c1cccc(OCSSC[SiH3])c1 + O (water),-124.2,-119.4
[SiH3]CSSCOc1ccccc1 + ClCl (chlorine) -> [SiH3]CSSC(Cl)Oc1ccccc1 + Cl (hydrogen chloride),-117.1,-115.7
CCC(C)(C)CS(C)(=O)=O + ClCl (chlorine) -> CCC(C)(C)CS(=O)(=O)CCl + Cl (hydrogen chloride),-95.7,-93.1
CCC(C)(C)CS(C)(=O)=O + ClCl (chlorine) -> CC(Cl)C(C)(C)CS(C)(=O)=O + Cl (hydrogen chloride),-131.2,-127.8
CCC(C)(C)CS(C)(=O)=O + C (methane) -> CCC(C)(C)C + CS(C)(=O)=O (dimethyl sulfone),6.5,-4.2
COC(=O)N1CCN(C=O)CC1 + O (water) -> CO (methanol) + O=CN1CCN(C(=O)O)CC1,17.5,12.6
COC(=O)N1CCN(C=O)CC1 + OO (hydrogen peroxide) -> COC(=O)N1CCN(C(=O)O)CC1 + O (water),-343.9,-338.1
COC(=O)N1CCN(C=O)CC1 + ClCl (chlorine) -> COC(=O)N1CCN(C=O)C(Cl)C1 + Cl (hydrogen chloride),-130.9,-127.2
COC(=O)N1CCN(C=O)CC1 + ClCl (chlorine) -> O=CN1CCN(C(=O)OCCl)CC1 + Cl (hydrogen chloride),-113.5,-111.5
COC(=O)C1CCCCC1C(N)=O + C (methane) -> CC1CCCCC1C(N)=O + COC=O (methyl formate),43.2,30.1
COC(=O)C1CCCCC1C(N)=O + C (methane) -> COC(=O)C1CCCCC1C + NC=O (formamide),40.0,28.8
COC(=O)C1CCCCC1C(N)=O + O (water) -> CO (methanol) + NC(=O)C1CCCCC1C(=O)O,21.8,16.2
COC(=O)C1CCCCC1C(N)=O + ClCl (chlorine) -> COC(=O)C1CC(Cl)CCC1C(N)=O + Cl (hydrogen chloride),-129.9,-127.0
COC(=O)C1CCCCC1C(N)=O + O (water) -> COC(=O)C1CCCCC1C(=O)O + N (ammonia),6.6,5.6
COC(=O)C1CCCCC1C(N)=O + ClCl (chlorine) -> COC(=O)C1(Cl)CCCCC1C(N)=O + Cl (hydrogen chloride),-111.9,-107.6
CC(C)(C)COC(=O)C(O)F + ClCl (chlorine) -> CC(C)(C)COC(=O)C(O)(F)Cl + Cl (hydrogen chloride),-119.8,-117.1
CC(C)(C)COC(=O)C(O)F + ClCl (chlorine) -> CC(C)(C)C(Cl)OC(=O)C(O)F + Cl (hydrogen chloride),-123.1,-120.4
CC(C)(C)COC(=O)C(O)F + O (water) -> CC(C)(C)CO + O=C(O)C(O)F,25.6,17.9
CC(C)(C)COC(=O)C(O)F -> CC(C)(C)COC(=O)C(=O)F + [H][H] (hydrogen),67.8,29.2
CC(C)(C)COC(=O)C(O)F + C (methane) -> CC(C)(C)COC=O + CC(O)F,13.6,3.1
CC(=O)Oc1csc(N)n1 + O[N+](=O)[O-] (nitric acid) -> CC(=O)Oc1nc(N)sc1[N+](=O)[O-] + O (water),-105.6,-98.5
CC(=O)Oc1csc(N)n1 + ClCl (chlorine) -> Nc1nc(OC(=O)CCl)cs1 + Cl (hydrogen chloride),-95.1,-91.5
CC(=O)Oc1csc(N)n1 + C (methane) -> CC (ethane) + Nc1nc(OC=O)cs1,42.6,41.9
CC(=O)Oc1csc(N)n1 + ClCl (chlorine) -> CC(=O)Oc1nc(N)sc1Cl + Cl (hydrogen chloride),-96.9,-96.0
CC(=O)Oc1csc(N)n1 + O (water) -> CC(=O)O (acetic acid) + Nc1nc(O)cs1,-15.2,-20.7
COc1cccc(NC(=O)Cc2ccccc2)c1 + ClCl (chlorine) -> COc1ccc(Cl)c(NC(=O)Cc2ccccc2)c1 + Cl (hydrogen chloride),-126.6,-123.4
COc1cccc(NC(=O)Cc2ccccc2)c1 + ClCl (chlorine) -> COc1cccc(NC(=O)Cc2ccccc2Cl)c1 + Cl (hydrogen chloride),-123.1,-118.4
COc1cccc(NC(=O)Cc2ccccc2)c1 + O (water) -> COc1cccc(N)c1 + O=C(O)Cc1ccccc1 (carboxymethylbenzene),20.6,10.3
COc1cccc(NC(=O)Cc2ccccc2)c1 + O[N+](=O)[O-] (nitric acid) -> COc1cccc(NC(=O)Cc2ccccc2[N+](=O)[O-])c1 + O (water),-123.0,-112.8
COc1cccc(NC(=O)Cc2ccccc2)c1 + ClCl (chlorine) -> O=C(Cc1ccccc1)Nc1cccc(OCCl)c1 + Cl (hydrogen chloride),-122.7,-119.0
COc1cccc(NC(=O)Cc2ccccc2)c1 + C (methane) -> CCc1ccccc1 (ethylbenzene) + COc1cccc(NC=O)c1,41.0,28.2
COc1cccc(NC(=O)Cc2ccccc2)c1 + ClCl (chlorine) -> COc1cccc(NC(=O)C(Cl)c2ccccc2)c1 + Cl (hydrogen chloride),-110.4,-106.3
COc1cccc(NC(=O)Cc2ccccc2)c1 + C (methane) -> COc1cccc(NC(C)=O)c1 + Cc1ccccc1 (toluene),16.0,-1.5